# Conformers of Clc1snnc1Sc1ccccc1, computed (isolated molecules, atoms numbered as in the SMILES, hydrogens last, ±0.1 kcal/mol)

conformer,shape,ΔE (kcal/mol)
1,N5-C6-S7-C8 114°; C6-S7-C8-C9 139°,0.00
2,N5-C6-S7-C8 1°; C6-S7-C8-C9 90°,0.68